# Proton affinities of CSCOS(C)(=O)=O (computed, gas phase, 298.15 K, ±0.5 kcal/mol)

ion formed: atom | proton affinity (kcal/mol)
C[SH+]COS(C)(=O)=O: S | 195.8
CSCOS(C)(=O)=[OH+]: O | 195.4
CSC[OH+]S(C)(=O)=O: O | 179.4